Calculated positions (Å) and forces (eV/Å, ±0.009), one bond to hydrogen stretched or pressed. Atoms in the order of the SMILES, hydrogens last

molecule  bond   relaxed length (Å)  length (Å)  force on H, away from its neighbour (eV/Å)  energy above the relaxed shape (eV)
C=NC      C3–H8  1.09                0.95        6.39                                        0.37

## C=NC

{"atoms": ["C", "N", "C", "H", "H", "H", "H", "H"],
 "positions": [[0.8, 1.0, 0.19], [0.72, -0.26, 0.21], [-0.56, -0.84, -0.13], [1.75, 1.48, 0.43], [-0.04, 1.65, -0.07], [-0.91, -1.44, 0.71], [-1.32, -0.09, -0.37], [-0.45, -1.43, -0.87]],
 "forces": [[0.05, 0.03, 0.01], [0.02, 0.06, 0.07], [-0.78, 3.69, 4.75], [-0.01, 0.0, -0.01], [-0.01, 0.01, 0.01], [-0.02, 0.08, 0.09], [-0.02, 0.05, 0.08], [0.76, -3.91, -5.0]]}